## Computed effects of one substituent (gas phase, 298.15 K, ±0.02 eV)

### Bond dissociation enthalpy

| substituent | molecule | product | bond dissociation enthalpy (eV) |
| --- | --- | --- | --- |
| dimethylamino | CN(C)c1ccc2cccnc2c1 | CN(C)c1ccc2cc[c]nc2c1 + [H] | 4.582 |
| ethyl | CCc1ccc2cccnc2c1 | CCc1ccc2cc[c]nc2c1 + [H] | 4.598 |
| aminomethyl | NCc1ccc2cccnc2c1 | NCc1ccc2cc[c]nc2c1 + [H] | 4.600 |
| acetamido | CC(=O)Nc1ccc2cccnc2c1 | CC(=O)Nc1ccc2cc[c]nc2c1 + [H] | 4.600 |
| benzyl | c1ccc(Cc2ccc3cccnc3c2)cc1 | [c]1ccc2ccc(Cc3ccccc3)cc2n1 + [H] | 4.601 |
| methoxy | COc1ccc2cccnc2c1 | COc1ccc2cc[c]nc2c1 + [H] | 4.601 |
| methylthio | CSc1ccc2cccnc2c1 | CSc1ccc2cc[c]nc2c1 + [H] | 4.602 |
| hydroxy | Oc1ccc2cccnc2c1 | Oc1ccc2cc[c]nc2c1 + [H] | 4.603 |
| vinyl | C=Cc1ccc2cccnc2c1 | C=Cc1ccc2cc[c]nc2c1 + [H] | 4.604 |
| hydroxymethyl | OCc1ccc2cccnc2c1 | OCc1ccc2cc[c]nc2c1 + [H] | 4.607 |
| ethynyl | C#Cc1ccc2cccnc2c1 | C#Cc1ccc2cc[c]nc2c1 + [H] | 4.608 |
| fluoro | Fc1ccc2cccnc2c1 | Fc1ccc2cc[c]nc2c1 + [H] | 4.608 |
| methoxycarbonyl | COC(=O)c1ccc2cccnc2c1 | COC(=O)c1ccc2cc[c]nc2c1 + [H] | 4.611 |
| carboxy | O=C(O)c1ccc2cccnc2c1 | O=C(O)c1ccc2cc[c]nc2c1 + [H] | 4.615 |
| carbamoyl | NC(=O)c1ccc2cccnc2c1 | NC(=O)c1ccc2cc[c]nc2c1 + [H] | 4.616 |
| acetyl | CC(=O)c1ccc2cccnc2c1 | CC(=O)c1ccc2cc[c]nc2c1 + [H] | 4.617 |
| formyl | O=Cc1ccc2cccnc2c1 | O=Cc1ccc2cc[c]nc2c1 + [H] | 4.622 |
| trifluoromethyl | FC(F)(F)c1ccc2cccnc2c1 | FC(F)(F)c1ccc2cc[c]nc2c1 + [H] | 4.622 |
| methylsulfonyl | CS(=O)(=O)c1ccc2cccnc2c1 | CS(=O)(=O)c1ccc2cc[c]nc2c1 + [H] | 4.623 |
| nitro | O=[N+]([O-])c1ccc2cccnc2c1 | O=[N+]([O-])c1ccc2cc[c]nc2c1 + [H] | 4.629 |

| substituent | molecule | product | bond dissociation enthalpy (eV) |
| --- | --- | --- | --- |
| tert-butyl | CC(=O)Nc1ccc(C(C)(C)C)s1 | CC(=O)Nc1c[c]c(C(C)(C)C)s1 + [H] | 4.971 |
| isopropyl | CC(=O)Nc1ccc(C(C)C)s1 | CC(=O)Nc1c[c]c(C(C)C)s1 + [H] | 4.993 |
| methyl | CC(=O)Nc1ccc(C)s1 | CC(=O)Nc1c[c]c(C)s1 + [H] | 4.996 |
| H | CC(=O)Nc1cccs1 | CC(=O)Nc1c[c]cs1 + [H] | 5.000 |
| cyclopropyl | CC(=O)Nc1ccc(C2CC2)s1 | CC(=O)Nc1c[c]c(C2CC2)s1 + [H] | 5.000 |
| formyl | CC(=O)Nc1ccc(C=O)s1 | CC(=O)Nc1c[c]c(C=O)s1 + [H] | 5.024 |
| methylthio | CSc1ccc(NC(C)=O)s1 | CSc1[c]cc(NC(C)=O)s1 + [H] | 5.027 |
| mercapto | CC(=O)Nc1ccc(S)s1 | CC(=O)Nc1c[c]c(S)s1 + [H] | 5.035 |
| methoxy | COc1ccc(NC(C)=O)s1 | COc1[c]cc(NC(C)=O)s1 + [H] | 5.039 |
| hydroxy | CC(=O)Nc1ccc(O)s1 | CC(=O)Nc1c[c]c(O)s1 + [H] | 5.044 |
| ethynyl | C#Cc1ccc(NC(C)=O)s1 | C#Cc1[c]cc(NC(C)=O)s1 + [H] | 5.045 |
| carboxy | CC(=O)Nc1ccc(C(=O)O)s1 | CC(=O)Nc1c[c]c(C(=O)O)s1 + [H] | 5.060 |
| trifluoromethyl | CC(=O)Nc1ccc(C(F)(F)F)s1 | CC(=O)Nc1c[c]c(C(F)(F)F)s1 + [H] | 5.066 |
| cyano | CC(=O)Nc1ccc(C#N)s1 | CC(=O)Nc1c[c]c(C#N)s1 + [H] | 5.067 |

### Proton affinity

| substituent | molecule | product | proton affinity (eV) |
| --- | --- | --- | --- |
| 4-cyanophenyl | CC(=O)CCC(=O)c1ccc(C#N)cc1 | CC(=O)CCC(=[OH+])c1ccc(C#N)cc1 | 9.130 |
| methoxy | COC(=O)CCC(C)=O | COC(=[OH+])CCC(C)=O | 9.274 |
| 2-hydroxyethyl | CC(=O)CCC(=O)CCO | CC(=O)CCC(=[OH+])CCO | 9.399 |
| dimethylphosphino | CC(=O)CCC(=O)P(C)C | CC(=O)CCC(=[OH+])P(C)C | 9.409 |
| amino | CC(=O)CCC(N)=O | CC(=O)CCC(N)=[OH+] | 9.599 |
| dimethylamino | CC(=O)CCC(=O)N(C)C | CC(=O)CCC(=[OH+])N(C)C | 9.886 |